Computed electron affinities of radicals (gas phase, 298.15 K, machine-learned potential, ±0.5 kcal/mol)

radical,anion,electron affinity (kcal/mol)
C[C](C[N+](=O)[O-])C(N)=O,C[C-](C[N+](=O)[O-])C(N)=O,49.1
C[C](Cc1ccccc1)C(=O)N=[N+]=[N-],C[C-](Cc1ccccc1)C(=O)N=[N+]=[N-],50.0
CC(C[N+](=O)[O-])C([NH])=O,CC(C[N+](=O)[O-])C([NH-])=O,78.9